Distorted molecules, computed forces (eV/Å, ±0.009) and positions (Å). Atoms in the order of the SMILES, hydrogens last

[SiH3][C@@H]1N[C@@H]1[C@H]1CO1:

Energy above the relaxed shape: 0.875 eV

| atom | Fx (eV/Å) | Fy (eV/Å) | Fz (eV/Å) | x (Å) | y (Å) | z (Å) |
| --- | --- | --- | --- | --- | --- | --- |
| Si1 | 1.440 | -1.860 | -0.313 | -0.239 | -0.221 | -2.019 |
| C2 | -0.196 | -0.330 | 1.302 | 0.911 | 0.643 | -0.845 |
| N3 | 1.026 | -0.236 | -0.957 | 1.521 | -0.219 | 0.273 |
| C4 | 1.120 | 3.020 | -0.086 | 0.590 | 0.793 | 0.621 |
| C5 | 0.480 | -6.202 | 1.617 | -0.697 | 0.512 | 1.206 |
| C6 | -2.166 | 4.619 | 1.032 | -0.995 | -1.020 | 1.439 |
| O7 | 0.169 | 0.626 | -0.118 | -0.653 | -0.146 | 2.508 |
| H8 | -0.761 | 0.629 | -0.339 | -1.081 | 0.740 | -2.651 |
| H9 | 0.350 | 0.775 | -0.384 | -0.997 | -1.365 | -1.356 |
| H10 | -0.782 | 0.358 | 0.727 | 0.679 | -0.819 | -3.117 |
| H11 | 0.139 | -0.147 | -0.159 | 1.517 | 1.465 | -1.205 |
| H12 | -1.106 | -0.333 | -0.056 | 2.495 | 0.108 | 0.438 |
| H13 | -0.337 | -0.436 | -0.259 | 1.058 | 1.697 | 1.063 |
| H14 | -1.956 | 2.166 | -0.613 | -1.570 | 1.016 | 1.101 |
| H15 | -0.329 | 0.019 | -0.242 | -2.004 | -1.381 | 1.491 |
| H16 | 2.909 | -2.666 | -1.151 | -0.263 | -1.652 | 1.227 |

N#CC(N)(N)CCc1ccccc1:

Energy above the relaxed shape: 1.710 eV

| atom | Fx (eV/Å) | Fy (eV/Å) | Fz (eV/Å) | x (Å) | y (Å) | z (Å) |
| --- | --- | --- | --- | --- | --- | --- |
| N1 | 7.960 | -23.628 | 4.906 | -0.489 | -2.536 | 2.156 |
| C2 | -8.658 | 26.039 | -5.391 | -0.809 | -1.589 | 1.958 |
| C3 | 0.357 | -1.615 | 0.163 | -1.262 | -0.066 | 1.587 |
| N4 | 0.206 | -0.204 | 0.336 | -1.879 | 0.028 | 0.279 |
| N5 | 0.191 | -0.293 | -0.065 | -2.307 | 0.306 | 2.529 |
| C6 | -0.037 | -0.314 | 0.041 | -0.016 | 0.836 | 1.658 |
| C7 | -0.001 | 0.009 | 0.004 | 1.256 | 0.321 | 0.975 |
| C8 | 0.001 | -0.027 | 0.001 | 1.134 | 0.105 | -0.511 |
| C9 | 0.007 | -0.008 | -0.003 | 1.032 | 1.193 | -1.379 |
| C10 | -0.007 | 0.010 | 0.012 | 0.882 | 1.000 | -2.747 |
| C11 | -0.012 | -0.015 | -0.025 | 0.830 | -0.290 | -3.267 |
| C12 | 0.006 | -0.011 | 0.010 | 0.933 | -1.381 | -2.413 |
| C13 | -0.011 | 0.041 | -0.001 | 1.087 | -1.184 | -1.043 |
| H14 | -0.018 | 0.031 | 0.011 | -1.237 | -0.240 | -0.456 |
| H15 | -0.012 | 0.020 | -0.007 | -2.687 | -0.580 | 0.248 |
| H16 | 0.020 | -0.042 | -0.026 | -2.599 | 1.252 | 2.313 |
| H17 | 0.015 | 0.007 | 0.015 | -1.964 | 0.283 | 3.480 |
| H18 | 0.010 | 0.007 | 0.010 | 0.208 | 0.992 | 2.714 |
| H19 | -0.026 | -0.006 | -0.001 | -0.318 | 1.796 | 1.235 |
| H20 | -0.001 | -0.006 | 0.003 | 2.046 | 1.050 | 1.166 |
| H21 | -0.008 | 0.004 | 0.001 | 1.566 | -0.611 | 1.450 |
| H22 | 0.001 | 0.006 | -0.001 | 1.068 | 2.198 | -0.979 |
| H23 | 0.005 | -0.004 | -0.001 | 0.803 | 1.854 | -3.405 |
| H24 | 0.003 | 0.001 | 0.011 | 0.710 | -0.442 | -4.331 |
| H25 | 0.002 | 0.008 | -0.005 | 0.895 | -2.387 | -2.808 |
| H26 | 0.005 | -0.012 | 0.005 | 1.159 | -2.035 | -0.378 |

CC[C@@H]1C=CCC[C@@H]1CC#N:

Energy above the relaxed shape: 0.609 eV

| atom | Fx (eV/Å) | Fy (eV/Å) | Fz (eV/Å) | x (Å) | y (Å) | z (Å) |
| --- | --- | --- | --- | --- | --- | --- |
| C1 | 0.013 | -0.004 | 0.006 | 1.700 | 1.821 | -2.071 |
| C2 | -0.004 | 0.014 | 0.019 | 1.502 | 0.597 | -1.186 |
| C3 | -0.002 | -0.008 | -0.039 | 0.048 | 0.417 | -0.739 |
| C4 | 0.011 | 0.026 | -0.011 | -0.355 | 1.448 | 0.284 |
| C5 | -0.020 | -0.024 | 0.020 | -1.207 | 1.209 | 1.284 |
| C6 | 0.006 | 0.037 | 0.004 | -1.884 | -0.115 | 1.490 |
| C7 | -0.020 | -0.013 | -0.003 | -1.698 | -1.038 | 0.290 |
| C8 | 0.073 | -0.025 | 0.026 | -0.262 | -0.996 | -0.229 |
| C9 | -0.011 | 0.023 | 0.020 | 0.745 | -1.428 | 0.851 |
| C10 | 3.612 | 12.943 | -5.502 | 0.408 | -2.731 | 1.422 |
| N11 | -3.625 | -12.956 | 5.495 | 0.143 | -3.679 | 1.824 |
| H12 | -0.001 | 0.004 | 0.004 | 1.418 | 2.739 | -1.558 |
| H13 | -0.005 | 0.002 | -0.010 | 1.093 | 1.744 | -2.972 |
| H14 | -0.007 | -0.006 | 0.004 | 2.741 | 1.921 | -2.375 |
| H15 | 0.002 | -0.017 | -0.009 | 1.813 | -0.294 | -1.735 |
| H16 | -0.003 | 0.005 | -0.003 | 2.151 | 0.669 | -0.309 |
| H17 | 0.002 | 0.006 | 0.011 | -0.573 | 0.563 | -1.632 |
| H18 | -0.006 | -0.012 | 0.001 | 0.085 | 2.434 | 0.196 |
| H19 | 0.001 | -0.001 | -0.006 | -1.423 | 1.997 | 1.995 |
| H20 | 0.005 | -0.006 | 0.000 | -2.948 | 0.044 | 1.677 |
| H21 | -0.002 | -0.001 | 0.001 | -1.496 | -0.585 | 2.399 |
| H22 | 0.000 | 0.003 | -0.007 | -1.982 | -2.057 | 0.551 |
| H23 | -0.001 | -0.004 | 0.009 | -2.356 | -0.714 | -0.520 |
| H24 | -0.013 | 0.016 | 0.006 | -0.165 | -1.694 | -1.065 |
| H25 | 0.006 | -0.017 | -0.031 | 0.776 | -0.695 | 1.658 |
| H26 | -0.012 | 0.014 | -0.003 | 1.749 | -1.494 | 0.435 |

S[C@@H]1CCC=C1Cc1ccccc1:

Energy above the relaxed shape: 2.291 eV

| atom | Fx (eV/Å) | Fy (eV/Å) | Fz (eV/Å) | x (Å) | y (Å) | z (Å) |
| --- | --- | --- | --- | --- | --- | --- |
| S1 | 0.091 | 1.035 | 0.963 | -0.605 | 2.011 | 2.241 |
| C2 | -0.814 | 1.197 | -3.909 | -1.104 | 0.832 | 1.055 |
| C3 | -0.802 | -0.241 | 3.899 | -2.572 | 0.386 | 0.964 |
| C4 | -1.720 | -0.815 | -8.157 | -2.508 | -0.998 | 1.863 |
| C5 | 0.844 | 4.562 | -1.438 | -1.131 | -1.448 | 1.626 |
| C6 | -1.715 | -4.563 | 1.729 | -0.340 | -0.398 | 1.138 |
| C7 | 2.942 | -1.897 | 0.968 | 1.082 | -0.527 | 0.870 |
| C8 | -0.034 | 2.641 | -1.848 | 1.448 | -0.194 | -0.509 |
| C9 | 0.864 | -0.786 | 2.776 | 1.938 | 1.110 | -0.854 |
| C10 | -1.154 | 0.027 | -1.257 | 2.300 | 1.427 | -2.122 |
| C11 | 2.044 | 0.818 | -2.966 | 1.901 | 0.557 | -3.138 |
| C12 | -0.006 | -0.219 | -2.965 | 1.367 | -0.693 | -2.891 |
| C13 | -1.955 | -4.628 | 1.093 | 1.135 | -0.990 | -1.584 |
| H14 | 0.020 | -0.041 | 0.351 | -0.838 | 1.223 | 3.287 |
| H15 | 0.128 | -0.413 | 1.131 | -0.897 | 1.354 | 0.061 |
| H16 | 0.182 | -0.164 | -0.775 | -2.942 | 0.186 | -0.015 |
| H17 | 1.093 | -1.046 | -0.847 | -3.284 | 1.137 | 1.473 |
| H18 | 1.736 | 1.215 | 1.154 | -3.342 | -1.713 | 1.407 |
| H19 | -1.399 | 1.092 | 5.872 | -2.752 | -0.753 | 2.761 |
| H20 | 1.130 | -2.466 | 0.472 | -0.831 | -2.403 | 1.805 |
| H21 | -1.567 | 2.332 | 0.133 | 1.562 | -1.624 | 1.035 |
| H22 | -0.215 | -0.456 | -0.112 | 1.643 | 0.173 | 1.523 |
| H23 | -0.457 | -0.525 | -0.459 | 2.236 | 1.801 | -0.037 |
| H24 | 0.170 | 0.021 | 0.023 | 2.714 | 2.390 | -2.368 |
| H25 | -0.905 | -0.563 | 1.746 | 2.246 | 0.844 | -4.205 |
| H26 | 0.290 | 1.541 | 2.388 | 1.162 | -1.413 | -3.811 |
| H27 | 1.207 | 2.344 | 0.038 | 0.625 | -2.056 | -1.413 |